Isomers of C9H19F3N4O2, calculated (gas phase, 298.15 K, machine-learned potential, ±1.2 kJ/mol)

isomer: ΔH relative to the lowest isomer listed (kJ/mol)
CCO[C@@H]1C[C@H](CN)[C@@H](N(N)C(F)(F)F)OCN1: 0
CCO[C@@H]1C[C@H](CN)[C@H](N(N)C(F)(F)F)OCN1: 14
CCO[C@@H]1C[C@@H](CN)[C@H](N(N)C(F)(F)F)OCN1: 16
CCO[C@@H]1C[C@@H](CN)[C@@H](N(N)C(F)(F)F)OCN1: 20